## Proton affinities (computed, isolated molecules, 298.15 K, ±2 kJ/mol)

### COCC=CCC=O

ion formed: atom; proton affinity (kJ/mol)
C[OH+]CC=CCC=O: O; 853

### COCC=CC[N+](=O)[O-]

C[OH+]CC=CC[N+](=O)[O-]: O; 848

### COCC=COC(C)=O

C[OH+]CC=COC(C)=O: O; 874
COCC=C[OH+]C(C)=O: O; 752

### COCC=CP(=O)(O)O

COCC=CP(O)(O)=[OH+]: O; 906

### COCC=CS

C[OH+]CC=CS: O; 823
COCC=C[SH2+]: S; 799

### COCC=CS(C)(=O)=O

COCC=CS(C)(=O)=[OH+]: O; 836
C[OH+]CC=CS(C)(=O)=O: O; 777

### COCC=CS(C)=O

COCC=CS(C)=[OH+]: O; 908

### CP(C)(=O)C=CCCO

CP(C)(=[OH+])C=CCCO: O; 928

### CP(C)(=O)C=CCCl

CP(C)(=[OH+])C=CCCl: O; 917

### CP(C)CC=CCCO

C[PH+](C)CC=CCCO: P; 966

### CP(C)CC=CF

C[PH+](C)CC=CF: P; 955

### CS(=O)(=O)C=CCC=O

CS(=O)(=[OH+])C=CCC=O: O; 827